# Calculated proton affinities (isolated molecules, 298.15 K, machine-learned potential, ±2 kJ/mol)

## COC(=O)C1CCOC1

ion formed          atom  proton affinity (kJ/mol)
COC(=[OH+])C1CCOC1  O     870
COC(=O)C1CC[OH+]C1  O     864

## COC1CC(C=O)CO1

ion formed          atom  proton affinity (kJ/mol)
C[OH+]C1CC(C=O)CO1  O     877
COC1CC(C=O)C[OH+]1  O     839